# Conformers (calculated, isolated molecules, atoms numbered as in the SMILES, hydrogens last, ±0.4 kJ/mol)

## CS[C@H]1C=C(OC(F)(F)F)C1

| conformer | shape | ΔE (kJ/mol) |
| --- | --- | --- |
| 1 | C1-S2-C3-C4 -44°; C4-C5-O6-C7 2°; C5-O6-C7-F8 -61° | 0.00 |
| 2 | C1-S2-C3-C4 -176°; C4-C5-O6-C7 -1°; C5-O6-C7-F8 -61° | 0.50 |
| 3 | C1-S2-C3-C4 71°; C4-C5-O6-C7 2°; C5-O6-C7-F8 -61° | 1.94 |
| 4 | C1-S2-C3-C4 -176°; C4-C5-O6-C7 179°; C5-O6-C7-F8 61° | 2.61 |
| 5 | C1-S2-C3-C4 71°; C4-C5-O6-C7 -176°; C5-O6-C7-F8 -60° | 4.33 |

## CS[C@H]1C=C([Si](C)(C)C)C1

| conformer | shape | ΔE (kJ/mol) |
| --- | --- | --- |
| 1 | C1-S2-C3-C4 -46°; C4-C5-Si6-C7 -116° | 0.00 |
| 2 | C1-S2-C3-C4 -174°; C4-C5-Si6-C7 1° | 2.33 |

## CS[C@H]1C=C(c2ccc(C)cc2)C1

| conformer | shape | ΔE (kJ/mol) |
| --- | --- | --- |
| 1 | C1-S2-C3-C4 -45°; C4-C5-C6-C7 1° | 0.00 |
| 2 | C1-S2-C3-C4 -175°; C4-C5-C6-C7 -1° | 1.79 |

## CS[C@H]1C=C(c2ccc([N+](=O)[O-])cc2)C1

| conformer | shape | ΔE (kJ/mol) |
| --- | --- | --- |
| 1 | C1-S2-C3-C4 -46°; C4-C5-C6-C7 -1°; C8-C9-N10-O11 179° | 0.00 |
| 2 | C1-S2-C3-C4 -175°; C4-C5-C6-C7 -1°; C8-C9-N10-O11 0° | 1.27 |